Calculated bond strengths (isolated molecules, 298.15 K, from a machine-learned potential, ±2 kJ/mol):

CSCCc1cccc(C(C)(C)C)c1:

bond	radicals formed	bond dissociation enthalpy (kJ/mol)
C-C	[CH2]SC + [CH2]c1cccc(C(C)(C)C)c1	295
C-S	methyl radical, [CH3] + CC(C)(C)c1cccc(CC[S])c1	310
C-S	C[S] + [CH2]Cc1cccc(C(C)(C)C)c1	310
C-C	CSCCc1cccc([C](C)C)c1 + methyl radical, [CH3]	319
C-H	CSC[CH]c1cccc(C(C)(C)C)c1 + hydrogen atom, [H]	365
C-H	[CH2]SCCc1cccc(C(C)(C)C)c1 + hydrogen atom, [H]	393
C-H	CS[CH]Cc1cccc(C(C)(C)C)c1 + hydrogen atom, [H]	393
C-C	CSCCc1c[c]ccc1 + tert-butyl radical, C[C](C)C	414
C-H	[CH2]C(C)(C)c1cccc(CCSC)c1 + hydrogen atom, [H]	427
C-C	[CH2]CSC + CC(C)(C)c1c[c]ccc1	429
C-H	CSCCc1[c]c(C(C)(C)C)ccc1 + hydrogen atom, [H]	466
C-H	CSCCc1cc[c]c(C(C)(C)C)c1 + hydrogen atom, [H]	467
C-H	CSCCc1c[c]cc(C(C)(C)C)c1 + hydrogen atom, [H]	469
C-H	CSCCc1[c]ccc(C(C)(C)C)c1 + hydrogen atom, [H]	472

NC(=O)C1(N)CC1F:

bond	radicals formed	bond dissociation enthalpy (kJ/mol)
C-C	N[C]=O + N[C]1CC1F	384
N-H	[NH]C1(C(N)=O)CC1F + hydrogen atom, [H]	399
C-N	NC(=O)[C]1CC1F + amino radical, [NH2]	411
C-N	amino radical, [NH2] + NC1([C]=O)CC1F	427
C-H	NC(=O)C1(N)C[C]1F + hydrogen atom, [H]	458
C-H	NC(=O)C1(N)[CH]C1F + hydrogen atom, [H]	464
N-H	[NH]C(=O)C1(N)CC1F + hydrogen atom, [H]	481
C-F	NC(=O)C1(N)[CH]C1 + fluorine atom, [F]	503